## Conformers of CO[C@H]1CC[C@@H](C(=O)O)[C@H](S)[C@H]1CCCc1ccccc1 (calculated, isolated molecules, atoms numbered as in the SMILES, hydrogens last, from a machine-learned potential, ±0.4 kJ/mol)

conformer: shape | relative energy (kJ/mol)
1: C1-O2-C3-C4 75°; C5-C6-C7-O8 75°; C6-C7-O9-H31 178°; C6-C10-S11-H33 -69°; C10-C12-C13-C14 175°; O2 on C3 axial; C7 on C6 equatorial; S11 on C10 equatorial; C13 on C12 equatorial | 0.00
2: C1-O2-C3-C4 71°; C5-C6-C7-O8 70°; C6-C7-O9-H31 179°; C6-C10-S11-H33 155°; C10-C12-C13-C14 176°; O2 on C3 axial; C7 on C6 equatorial; S11 on C10 equatorial; C13 on C12 equatorial | 1.18
3: C1-O2-C3-C4 72°; C5-C6-C7-O8 -104°; C6-C7-O9-H31 -179°; C6-C10-S11-H33 -58°; C10-C12-C13-C14 -108°; O2 on C3 axial; C7 on C6 equatorial; S11 on C10 equatorial; C13 on C12 equatorial | 5.74
4: C1-O2-C3-C4 77°; C5-C6-C7-O8 -104°; C6-C7-O9-H31 -179°; C6-C10-S11-H33 164°; C10-C12-C13-C14 46°; O2 on C3 axial; C7 on C6 equatorial; S11 on C10 equatorial; C13 on C12 equatorial | 6.23
5: C1-O2-C3-C4 71°; C5-C6-C7-O8 -90°; C6-C7-O9-H31 -176°; C6-C10-S11-H33 71°; C10-C12-C13-C14 -112°; O2 on C3 axial; C7 on C6 equatorial; S11 on C10 equatorial; C13 on C12 equatorial | 9.80